Bond lengths and angles, computed (isolated molecules, atoms numbered as in the SMILES, hydrogens last)

**OC[C@@H]1N[C@@H]2N[C@](C(F)F)([C@@H](O)c3c[nH]nn3)SC[C@@H]2CO1**

bond: length (Å)
- O1-C2: 1.410
- C2-C3: 1.512
- C3-N4: 1.443
- N4-C5: 1.468
- C5-N6: 1.443
- N6-C7: 1.447
- C7-C8: 1.533
- C8-F9: 1.358
- C8-F10: 1.357
- C7-C11: 1.560
- C11-O12: 1.405
- C11-C13: 1.503
- C13:C14: 1.371
- C14:N15: 1.349
- N15:N16: 1.337
- N16:N17: 1.302
- C7-S18: 1.811
- S18-C19: 1.817
- C19-C20: 1.533
- C20-C21: 1.529
- C21-O22: 1.416
- O22-C3: 1.420
- C20-C5: 1.533
- N17:C13: 1.366

angle: value (degrees)
- O1-C2-C3: 110.7
- C2-C3-N4: 109.5
- C2-C3-O22: 107.8
- N4-C3-O22: 113.5
- C3-N4-C5: 110.8
- N4-C5-N6: 110.8
- N4-C5-C20: 110.7
- N6-C5-C20: 115.1
- C5-N6-C7: 123.0
- N6-C7-C8: 112.4
- N6-C7-C11: 107.3
- N6-C7-S18: 111.0
- C8-C7-C11: 109.3
- C8-C7-S18: 111.3

**OC[C@@H]1N[C@@H]2N[C@](C(F)F)([C@@H](O)c3c[nH]nn3)SC[C@H]2CO1**

bond: length (Å)
- O1-C2: 1.409
- C2-C3: 1.511
- C3-N4: 1.435
- N4-C5: 1.455
- C5-N6: 1.449
- N6-C7: 1.445
- C7-C8: 1.536
- C8-F9: 1.360
- C8-F10: 1.363
- C7-C11: 1.557
- C11-O12: 1.409
- C11-C13: 1.496
- C13:C14: 1.370
- C14:N15: 1.350
- N15:N16: 1.338
- N16:N17: 1.301
- C7-S18: 1.823
- S18-C19: 1.812
- C19-C20: 1.516
- C20-C21: 1.524
- C21-O22: 1.417
- O22-C3: 1.431
- C20-C5: 1.524
- N17:C13: 1.362

angle: value (degrees)
- O1-C2-C3: 111.4
- C2-C3-N4: 111.1
- C2-C3-O22: 105.8
- N4-C3-O22: 113.2
- C3-N4-C5: 110.7
- N4-C5-N6: 106.9
- N4-C5-C20: 111.0
- N6-C5-C20: 110.5
- C5-N6-C7: 118.6
- N6-C7-C8: 114.5
- N6-C7-C11: 105.3
- N6-C7-S18: 112.1
- C8-C7-C11: 110.7
- C8-C7-S18: 108.3

**OC[C@@H]1N[C@@H]2OCCC[C@H]2CO1**

bond: length (Å)
- O1-C2: 1.411
- C2-C3: 1.511
- C3-N4: 1.452
- N4-C5: 1.442
- C5-O6: 1.405
- O6-C7: 1.421
- C7-C8: 1.521
- C8-C9: 1.527
- C9-C10: 1.522
- C10-C11: 1.517
- C11-O12: 1.420
- O12-C3: 1.411
- C10-C5: 1.519

angle: value (degrees)
- O1-C2-C3: 111.2
- C2-C3-N4: 110.5
- C2-C3-O12: 106.4
- N4-C3-O12: 110.2
- C3-N4-C5: 110.2
- N4-C5-O6: 108.0
- N4-C5-C10: 108.8
- O6-C5-C10: 112.0
- C5-O6-C7: 110.4
- O6-C7-C8: 111.7
- C7-C8-C9: 110.4
- C8-C9-C10: 109.1
- C9-C10-C11: 114.2
- C9-C10-C5: 109.1

**OC[C@@H]1N[C@H]2OCCC[C@@H]2CO1**

bond: length (Å)
- O1-C2: 1.415
- C2-C3: 1.513
- C3-N4: 1.432
- N4-C5: 1.434
- C5-O6: 1.419
- O6-C7: 1.419
- C7-C8: 1.521
- C8-C9: 1.526
- C9-C10: 1.522
- C10-C11: 1.516
- C11-O12: 1.428
- O12-C3: 1.435
- C10-C5: 1.521

angle: value (degrees)
- O1-C2-C3: 110.8
- C2-C3-N4: 110.1
- C2-C3-O12: 104.9
- N4-C3-O12: 113.7
- C3-N4-C5: 115.6
- N4-C5-O6: 109.7
- N4-C5-C10: 110.7
- O6-C5-C10: 110.5
- C5-O6-C7: 110.4
- O6-C7-C8: 111.8
- C7-C8-C9: 110.4
- C8-C9-C10: 109.2
- C9-C10-C11: 113.3
- C9-C10-C5: 109.3

**OC[C@@H]1N[C@H]2SCC[C@@H]2S1**

bond: length (Å)
- O1-C2: 1.410
- C2-C3: 1.517
- C3-N4: 1.464
- N4-C5: 1.448
- C5-S6: 1.808
- S6-C7: 1.847
- C7-C8: 1.542
- C8-C9: 1.511
- C9-S10: 1.804
- S10-C3: 1.878
- C9-C5: 1.517

angle: value (degrees)
- O1-C2-C3: 110.3
- C2-C3-N4: 110.0
- C2-C3-S10: 109.5
- N4-C3-S10: 109.1
- C3-N4-C5: 105.4
- N4-C5-S6: 118.5
- N4-C5-C9: 107.9
- S6-C5-C9: 104.3
- C5-S6-C7: 91.3
- S6-C7-C8: 108.2
- C7-C8-C9: 103.4
- C8-C9-S10: 123.3
- C8-C9-C5: 104.5
- S10-C9-C5: 102.2

**OC[C@@H]1N[C@H]2SCC[C@H]2S1**

bond: length (Å)
- O1-C2: 1.413
- C2-C3: 1.516
- C3-N4: 1.436
- N4-C5: 1.443
- C5-S6: 1.832
- S6-C7: 1.816
- C7-C8: 1.521
- C8-C9: 1.521
- C9-S10: 1.820
- S10-C3: 1.864
- C9-C5: 1.552

angle: value (degrees)
- O1-C2-C3: 111.8
- C2-C3-N4: 111.3
- C2-C3-S10: 110.1
- N4-C3-S10: 106.9
- C3-N4-C5: 109.5
- N4-C5-S6: 111.5
- N4-C5-C9: 111.0
- S6-C5-C9: 106.1
- C5-S6-C7: 95.0
- S6-C7-C8: 105.3
- C7-C8-C9: 106.8
- C8-C9-S10: 112.8
- C8-C9-C5: 108.5
- S10-C9-C5: 104.9